# Bonds broken and formed, computed (isolated molecules, 298.15 K, bond dissociation enthalpies in kcal/mol, ±0.5 kcal/mol)

C1NCc2nn[nH]c2O1 + chlorine, ClCl → ClC1NCOc2[nH]nnc21 + hydrogen chloride, Cl: ΔH -30.2 kcal/mol
  broken: C-H in C1NCc2nn[nH]c2O1 87.9, Cl-Cl in chlorine, ClCl 57.8
  formed: C-Cl in ClC1NCOc2[nH]nnc21 72.9, H-Cl in hydrogen chloride, Cl 103.0